Reaction energies (computed, isolated molecules, 298.15 K, from a machine-learned potential, ±0.6 kcal/mol):

{"reaction": "COC(=N)CN(C)C + C = CCN(C)C + COC=N", "reaction_enthalpy_kcal_per_mol": 9.0, "gibbs_energy_of_reaction_kcal_per_mol": 6.9}